Isomers of C9H11NO3Si, computed (isolated molecules, 298.15 K, machine-learned potential, ±0.6 kcal/mol)

isomer	ΔH relative to the lowest isomer listed (kcal/mol)
O=C(C[SiH3])O/N=C/Oc1ccccc1	0.0
C=CCO[SiH2]c1ccc([N+](=O)[O-])cc1	10.4
O=C(C[SiH3])Cc1ccc([N+](=O)[O-])cc1	18.1
O=[N+]([O-])c1ccc(/C=C(\O)C[SiH3])cc1	26.3
O=[N+]([O-])c1ccc(CO/C=C/[SiH3])cc1	40.5